**Electron affinities of radicals, calculated (isolated molecules, 298.15 K, ±0.019 eV)**

{"radical": "[NH]CC1COOO1", "anion": "[NH-]CC1COOO1", "electron_affinity_ev": 1.346}